## Dissociation curves, calculated (gas phase, molecules kept rigid in the shapes that they have in contact, zero with the same shapes far apart, ±0.4 kJ/mol)

### CC(C)=O and COC=O, C···O

| distance (Å) | energy (kJ/mol) |
| --- | --- |
| 2.54 | -10.3 |
| 2.74 | -20.3 |
| 2.94 | -22.6 |
| 3.14 | -21.4 |
| 3.34 | -18.9 |
| 3.64 | -14.8 |
| 3.94 | -11.3 |
| 4.44 | -7.3 |
| 4.94 | -4.8 |
| 5.94 | -2.3 |
| 6.94 | -1.3 |
| 8.94 | -0.5 |

### C[C@@H]1O[C@@H]1CN and COC, N···O

| distance (Å) | energy (kJ/mol) |
| --- | --- |
| 2.61 | -8.1 |
| 2.81 | -18.5 |
| 3.01 | -20.8 |
| 3.21 | -19.6 |
| 3.41 | -17.2 |
| 3.71 | -13.3 |
| 4.01 | -10.0 |
| 4.51 | -6.2 |
| 5.01 | -3.9 |
| 6.01 | -1.7 |
| 7.01 | -0.9 |
| 9.01 | -0.3 |